Bond strengths of CCC(=N)OCC#N, computed (gas phase, 298.15 K, from a machine-learned potential, ±0.5 kcal/mol)

bond: radicals formed; bond dissociation enthalpy (kcal/mol)
C-C: [CH3] + [CH2]C(=N)OCC#N; 83.8
C-C: [CH2]C + N#CCO[C]=N; 95.7
C-O: CC[C]=N + N#CC[O]; 99.1
C-O: CCC(=N)[O] + [CH2]C#N; 67.8
C-C: [CH2]OC(=N)CC + [C]#N; 115.3
C-H: [CH2]CC(=N)OCC#N + [H]; 102.3
C-H: C[CH]C(=N)OCC#N + [H]; 91.9
N-H: CCC(=[N])OCC#N + [H]; 99.4
C-H: CCC(=N)O[CH]C#N + [H]; 90.0